Calculated enthalpies of isomers (isolated molecules, 298.15 K, from a machine-learned potential, ±0.015 eV)

**C6H12O3S**

isomer,relative enthalpy (eV)
C[C@H](CCC=O)S(C)(=O)=O,0.000
C[C@H](C=O)CCS(C)(=O)=O,0.018
CC(C)(C=O)CS(C)(=O)=O,0.025

**C13H14O2S**

isomer,relative enthalpy (eV)
C[S@](=O)/C=C/C=C/C=C\Oc1ccccc1,0.000
C[S@](=O)/C=C/C=C/C=C/Oc1ccccc1,0.008
C[S@](=O)/C=C/C=C\C=C/Oc1ccccc1,0.045
C[S@](=O)/C=C/C=C\C=C\Oc1ccccc1,0.063